Computed forces (±0.2 kcal/mol/Å), one bond to hydrogen stretched or pressed. Atoms in the order of the SMILES, hydrogens last

molecule                           bond    relaxed length (Å)  length (Å)  force on H, away from its neighbour (kcal/mol/Å)  energy above the relaxed shape (kcal/mol)
O=C1[C@@H](CCl)CC[C@@H]1OC(F)(F)F  C4–H16  1.085               0.954       151.5                                             8.7
CN(C)/C=C\[C@@H]1C[C@@H]1CCO       C3–H17  1.096               0.964       141.5                                             8.2
C=CCC(=C)/C=C/c1ccncc1             C6–H21  1.085               1.301       -94.3                                             12.5